Calculated conformers (isolated molecules, atoms numbered as in the SMILES, hydrogens last, ±0.4 kJ/mol):

**C=C[C@@]1(C=O)CO[C@@H](C(=O)O)N[C@@H]1C(C)=O**

| conformer | shape | energy above the lowest (kJ/mol) |
| --- | --- | --- |
| 1 | C1-C2-C3-C4 -133°; C2-C3-C4-O5 -61°; O7-C8-C9-O10 92°; C8-C9-O11-H24 177°; N12-C13-C14-C15 60°; C2 on C3 axial; C4 on C3 equatorial; C9 on C8 equatorial; C14 on C13 axial | 0.00 |
| 2 | C1-C2-C3-C4 36°; C2-C3-C4-O5 -99°; O7-C8-C9-O10 91°; C8-C9-O11-H24 177°; N12-C13-C14-C15 84°; C2 on C3 axial; C4 on C3 equatorial; C9 on C8 equatorial; C14 on C13 axial | 1.26 |
| 3 | C1-C2-C3-C4 -176°; C2-C3-C4-O5 -147°; O7-C8-C9-O10 146°; C8-C9-O11-H24 7°; N12-C13-C14-C15 46°; C2 on C3 equatorial; C4 on C3 axial; C9 on C8 axial; C14 on C13 equatorial; hydrogen bond O11-H···O7 2.07 Å; hydrogen bond N12-H···O5 2.22 Å | 5.20 |
| 4 | C1-C2-C3-C4 -177°; C2-C3-C4-O5 3°; O7-C8-C9-O10 78°; C8-C9-O11-H24 178°; N12-C13-C14-C15 146°; C2 on C3 equatorial; C4 on C3 axial; C9 on C8 axial; C14 on C13 equatorial | 6.84 |
| 5 | C1-C2-C3-C4 -152°; C2-C3-C4-O5 180°; O7-C8-C9-O10 -40°; C8-C9-O11-H24 -4°; N12-C13-C14-C15 52°; hydrogen bond O11-H···N12 1.94 Å; hydrogen bond N12-H···O5 2.29 Å | 15.24 |

**C=C[C@@]1(C=O)CO[C@@H](C(=O)O)N[C@H]1C(C)=O**

| conformer | shape | energy above the lowest (kJ/mol) |
| --- | --- | --- |
| 1 | C1-C2-C3-C4 37°; C2-C3-C4-O5 176°; O7-C8-C9-O10 92°; C8-C9-O11-H24 177°; N12-C13-C14-C15 -28°; C2 on C3 axial; C4 on C3 equatorial; C9 on C8 equatorial; C14 on C13 equatorial | 0.00 |
| 2 | C1-C2-C3-C4 37°; C2-C3-C4-O5 -115°; O7-C8-C9-O10 -17°; C8-C9-O11-H24 -9°; N12-C13-C14-C15 -71°; C2 on C3 equatorial; C4 on C3 axial; C9 on C8 axial; C14 on C13 axial; hydrogen bond O11-H···N12 2.08 Å | 8.29 |
| 3 | C1-C2-C3-C4 -121°; C2-C3-C4-O5 -116°; O7-C8-C9-O10 93°; C8-C9-O11-H24 177°; N12-C13-C14-C15 -112°; C2 on C3 axial; C4 on C3 equatorial; C9 on C8 equatorial; C14 on C13 equatorial | 9.68 |
| 4 | C1-C2-C3-C4 -19°; C2-C3-C4-O5 126°; O7-C8-C9-O10 170°; C8-C9-O11-H24 4°; N12-C13-C14-C15 13°; C2 on C3 axial; C4 on C3 equatorial; C9 on C8 equatorial; C14 on C13 equatorial; hydrogen bond O11-H···O7 1.95 Å | 13.86 |
| 5 | C1-C2-C3-C4 143°; C2-C3-C4-O5 -169°; O7-C8-C9-O10 175°; C8-C9-O11-H24 3°; N12-C13-C14-C15 167°; C2 on C3 axial; C4 on C3 equatorial; C9 on C8 equatorial; C14 on C13 equatorial; hydrogen bond O11-H···O7 1.93 Å | 17.04 |

**C=C[C@@]1(C=O)CO[C@H](C(=O)O)N[C@H]1C(C)=O**

| conformer | shape | energy above the lowest (kJ/mol) |
| --- | --- | --- |
| 1 | C1-C2-C3-C4 30°; C2-C3-C4-O5 -90°; O7-C8-C9-O10 -154°; C8-C9-O11-H24 178°; N12-C13-C14-C15 -87°; C2 on C3 equatorial; C4 on C3 axial; C9 on C8 equatorial; C14 on C13 axial | 0.00 |
| 2 | C1-C2-C3-C4 -126°; C2-C3-C4-O5 175°; O7-C8-C9-O10 -154°; C8-C9-O11-H24 -6°; N12-C13-C14-C15 -36°; C2 on C3 axial; C4 on C3 equatorial; C9 on C8 axial; C14 on C13 equatorial; hydrogen bond O11-H···O7 2.09 Å | 0.98 |
| 3 | C1-C2-C3-C4 -17°; C2-C3-C4-O5 126°; O7-C8-C9-O10 -151°; C8-C9-O11-H24 176°; N12-C13-C14-C15 15°; C2 on C3 axial; C4 on C3 equatorial; C9 on C8 axial; C14 on C13 equatorial | 4.41 |
| 4 | C1-C2-C3-C4 -19°; C2-C3-C4-O5 126°; O7-C8-C9-O10 -153°; C8-C9-O11-H24 -6°; N12-C13-C14-C15 12°; C2 on C3 axial; C4 on C3 equatorial; C9 on C8 axial; C14 on C13 equatorial; hydrogen bond O11-H···O7 2.10 Å | 5.14 |
| 5 | C1-C2-C3-C4 -115°; C2-C3-C4-O5 -85°; O7-C8-C9-O10 93°; C8-C9-O11-H24 -5°; N12-C13-C14-C15 -150°; C2 on C3 equatorial; C4 on C3 axial; C9 on C8 equatorial; C14 on C13 axial; hydrogen bond O11-H···N12 2.03 Å | 7.63 |